Conformers of O=S(=O)(c1nncs1)c1ccc(/C=C/c2ccsc2)cc1CCO (computed, isolated molecules, atoms numbered as in the SMILES, hydrogens last, ±0.1 kcal/mol)

conformer: shape | energy above the lowest (kcal/mol)
1: O1-S2-C4-N5 -55°; O1-S2-C9-C10 -145°; C11-C12-C13-C14 3°; C13-C14-C15-C16 0°; C20-C21-C22-C23 -55°; hydrogen bond O24-H···N5 2.05 Å | 0.00
2: O1-S2-C4-N5 -163°; O1-S2-C9-C10 -139°; C11-C12-C13-C14 11°; C13-C14-C15-C16 3°; C20-C21-C22-C23 -66° | 0.62
3: O1-S2-C4-N5 -163°; O1-S2-C9-C10 2°; C11-C12-C13-C14 -164°; C13-C14-C15-C16 -162°; C20-C21-C22-C23 -73° | 1.42
4: O1-S2-C4-N5 171°; O1-S2-C9-C10 11°; C11-C12-C13-C14 -164°; C13-C14-C15-C16 -162°; C20-C21-C22-C23 -86° | 1.46
5: O1-S2-C4-N5 153°; O1-S2-C9-C10 138°; C11-C12-C13-C14 170°; C13-C14-C15-C16 170°; C20-C21-C22-C23 -77°; hydrogen bond O24-H···O1 1.98 Å | 1.50